# Calculated reaction thermochemistry (isolated molecules, 298.15 K, ±0.4 to 1.2 kcal/mol)

{"reaction": "N#CC(Br)CF + N ⇌ N#CC(N)CF + Br", "type": "exchange of bromine for amino", "reaction_enthalpy_kcal_per_mol": -1.0}
{"reaction": "N#CC(Br)CF + Cl ⇌ N#CC(Cl)CF + Br", "type": "exchange of bromine for chlorine", "reaction_enthalpy_kcal_per_mol": 2.7}
{"reaction": "N#CC(Br)CF + ClCl ⇌ N#CC(Br)C(F)Cl + Cl", "type": "chlorination of a saturated carbon", "reaction_enthalpy_kcal_per_mol": -27.9}
{"reaction": "N#CC(Br)CF + O ⇌ NC(=O)C(Br)CF", "type": "addition of water to the C≡N bond", "reaction_enthalpy_kcal_per_mol": -22.9}
{"reaction": "N#CC(Br)CF + ClCl ⇌ N#CC(Cl)(Br)CF + Cl", "type": "chlorination of a saturated carbon", "reaction_enthalpy_kcal_per_mol": -21.3}
{"reaction": "N#CC(Br)CF + C ⇌ C#N + CC(Br)CF", "type": "exchange of groups with methane", "reaction_enthalpy_kcal_per_mol": 0.1}
{"reaction": "N#CC(Br)CF + C ⇌ CC(Br)C#N + CF", "type": "exchange of groups with methane", "reaction_enthalpy_kcal_per_mol": 2.4}
{"reaction": "N#CC(Br)CF ⇌ N#CC=CF + Br", "type": "loss of hydrogen bromide", "reaction_enthalpy_kcal_per_mol": 9.9}
{"reaction": "C=CCN=CCC(C)=O + CO ⇌ C=CCN=CCC(C)(O)OC", "type": "addition of methanol to the carbonyl group", "reaction_enthalpy_kcal_per_mol": -10.0}
{"reaction": "C=CCN=CCC(C)=O + Cl ⇌ CC(=O)CC=NCCCCl", "type": "addition of hydrogen chloride to the C=C bond", "reaction_enthalpy_kcal_per_mol": -15.9}
{"reaction": "C=CCN=CCC(C)=O + CN ⇌ C=CCN=CCC(C)=NC + O", "type": "imine formation with methylamine", "reaction_enthalpy_kcal_per_mol": 0.1}
{"reaction": "C=CCN=CCC(C)=O + ClCl ⇌ C=CCN=CCC(=O)CCl + Cl", "type": "chlorination of a saturated carbon", "reaction_enthalpy_kcal_per_mol": -26.4}
{"reaction": "C=CCN=CCC(C)=O + O ⇌ CC(=O)CC=NCCCO", "type": "addition of water to the C=C bond", "reaction_enthalpy_kcal_per_mol": -12.2}
{"reaction": "C=CCN=CCC(C)=O + C=CC=C ⇌ CC(=O)CC=NCC1CC=CCC1", "type": "Diels-Alder reaction with 1,3-butadiene", "reaction_enthalpy_kcal_per_mol": -40.9}
{"reaction": "C=CCN=CCC(C)=O + [H][H] ⇌ C=CCN=CCC(C)O", "type": "hydrogenation of the C=O bond", "reaction_enthalpy_kcal_per_mol": -17.8}
{"reaction": "C=CCN=CCC(C)=O + O ⇌ C=CCN=CCC(C)(O)O", "type": "hydration of the carbonyl group", "reaction_enthalpy_kcal_per_mol": -9.4}
{"reaction": "CC(C)C(N)C(=O)NCCc1ccccc1 + O[N+](=O)[O-] ⇌ CC(C)C(N)C(=O)NCCc1ccc([N+](=O)[O-])cc1 + O", "type": "nitration of the aromatic ring with nitric acid", "reaction_enthalpy_kcal_per_mol": -30.1}
{"reaction": "CC(C)C(N)C(=O)NCCc1ccccc1 + C ⇌ CC + CCC(N)C(=O)NCCc1ccccc1", "type": "exchange of groups with methane", "reaction_enthalpy_kcal_per_mol": 3.5}
{"reaction": "CC(C)C(N)C(=O)NCCc1ccccc1 + ClCl ⇌ CC(C)C(N)C(=O)NCCc1ccccc1Cl + Cl", "type": "chlorination of the aromatic ring", "reaction_enthalpy_kcal_per_mol": -29.7}
{"reaction": "CC(C)C(N)C(=O)NCCc1ccccc1 + ClCl ⇌ CC(C)C(N)C(=O)NCCc1cccc(Cl)c1 + Cl", "type": "chlorination of the aromatic ring", "reaction_enthalpy_kcal_per_mol": -29.6}
{"reaction": "CC(C)C(N)C(=O)NCCc1ccccc1 + C ⇌ CC(=O)NCCc1ccccc1 + CC(C)CN", "type": "exchange of groups with methane", "reaction_enthalpy_kcal_per_mol": 6.8}
{"reaction": "CC(C)C(N)C(=O)NCCc1ccccc1 + O[N+](=O)[O-] ⇌ CC(C)C(N)C(=O)NCCc1ccccc1[N+](=O)[O-] + O", "type": "nitration of the aromatic ring with nitric acid", "reaction_enthalpy_kcal_per_mol": -29.3}
{"reaction": "CC(C)C(N)C(=O)NCCc1ccccc1 + ClCl ⇌ CC(C)C(N)C(=O)NCC(Cl)c1ccccc1 + Cl", "type": "chlorination of a saturated carbon", "reaction_enthalpy_kcal_per_mol": -30.8}
{"reaction": "CC(C)C(N)C(=O)NCCc1ccccc1 + ClCl ⇌ CC(CCl)C(N)C(=O)NCCc1ccccc1 + Cl", "type": "chlorination of a saturated carbon", "reaction_enthalpy_kcal_per_mol": -28.8}
{"reaction": "CC(C)C1CCC(C=NO)CCC1C(=O)Cc1ncns1 + C ⇌ CC(C)C1CCC(C=NO)CCC1C + O=CCc1ncns1", "type": "exchange of groups with methane", "reaction_enthalpy_kcal_per_mol": 13.1}
{"reaction": "CC(C)C1CCC(C=NO)CCC1C(=O)Cc1ncns1 + CN ⇌ CN=C(Cc1ncns1)C1CCC(C=NO)CCC1C(C)C + O", "type": "imine formation with methylamine", "reaction_enthalpy_kcal_per_mol": 0.8}
{"reaction": "CC(C)C1CCC(C=NO)CCC1C(=O)Cc1ncns1 + O[N+](=O)[O-] ⇌ CC(C)C1CCC(C=NO)CCC1C(=O)Cc1nc([N+](=O)[O-])ns1 + O", "type": "nitration of the aromatic ring with nitric acid", "reaction_enthalpy_kcal_per_mol": -23.1}
{"reaction": "CC(C)C1CCC(C=NO)CCC1C(=O)Cc1ncns1 + C ⇌ CC + CCC1CCC(C=NO)CCC1C(=O)Cc1ncns1", "type": "exchange of groups with methane", "reaction_enthalpy_kcal_per_mol": 4.0}
{"reaction": "CC(C)C1CCC(C=NO)CCC1C(=O)Cc1ncns1 + CO ⇌ COC(O)(Cc1ncns1)C1CCC(C=NO)CCC1C(C)C", "type": "addition of methanol to the carbonyl group", "reaction_enthalpy_kcal_per_mol": -5.6}
{"reaction": "CC(C)C1CCC(C=NO)CCC1C(=O)Cc1ncns1 + C#N ⇌ CC(C)C1CCC(C=NO)CCC1C(O)(C#N)Cc1ncns1", "type": "addition of hydrogen cyanide to the carbonyl group", "reaction_enthalpy_kcal_per_mol": -9.0}
{"reaction": "CC(C)C1CCC(C=NO)CCC1C(=O)Cc1ncns1 + ClCl ⇌ CC(C)C1CCC(C=NO)CCC1C(=O)C(Cl)c1ncns1 + Cl", "type": "chlorination of a saturated carbon", "reaction_enthalpy_kcal_per_mol": -22.7}
{"reaction": "CC(C)C1CCC(C=NO)CCC1C(=O)Cc1ncns1 + [H][H] ⇌ CC(C)C1CCC(CNO)CCC1C(=O)Cc1ncns1", "type": "hydrogenation of the C=N bond", "reaction_enthalpy_kcal_per_mol": -10.5}